**Heats of reaction, computed (gas phase, 298.15 K, machine-learned potential, ±0.8 kcal/mol)**

| reaction | type | heat of reaction (kcal/mol) |
| --- | --- | --- |
| OCCc1ccsn1 + ClCl ⇌ OC(Cl)Cc1ccsn1 + Cl | chlorination of a saturated carbon | -34.7 |
| OCCc1ccsn1 + O[N+](=O)[O-] ⇌ O=[N+]([O-])c1cc(CCO)ns1 + O | nitration of the aromatic ring with nitric acid | -22.6 |
| C[Si](C)(C)c1cccc(-c2ccc(Cl)cc2)c1 + ClCl ⇌ C[Si](C)(CCl)c1cccc(-c2ccc(Cl)cc2)c1 + Cl | chlorination of a saturated carbon | -25.7 |
| C[Si](C)(C)c1cccc(-c2ccc(Cl)cc2)c1 + O[N+](=O)[O-] ⇌ C[Si](C)(C)c1ccc([N+](=O)[O-])c(-c2ccc(Cl)cc2)c1 + O | nitration of the aromatic ring with nitric acid | -26.2 |
| CC(C)c1ccc(N)nn1 + ClCl ⇌ CC(C)c1nnc(N)cc1Cl + Cl | chlorination of the aromatic ring | -28.8 |
| CC(C)c1ccc(N)nn1 + ClCl ⇌ CC(C)c1cc(Cl)c(N)nn1 + Cl | chlorination of the aromatic ring | -29.8 |
| O=C(OC(F)F)c1cccc2ccccc12 + O[N+](=O)[O-] ⇌ O=C(OC(F)F)c1cccc2cccc([N+](=O)[O-])c12 + O | nitration of the aromatic ring with nitric acid | -23.4 |
| O=C(OC(F)F)c1cccc2ccccc12 + ClCl ⇌ O=C(OC(F)F)c1cccc2cc(Cl)ccc12 + Cl | chlorination of the aromatic ring | -29.2 |
| O=C(O)C1CCCCc2cc3nn[nH]c3nc21 + ClCl ⇌ O=C(O)C1CCCCc2c1nc1[nH]nnc1c2Cl + Cl | chlorination of the aromatic ring | -27.3 |
| O=C(O)C1CCCCc2cc3nn[nH]c3nc21 + ClCl ⇌ O=C(O)C1CCCC(Cl)c2cc3nn[nH]c3nc21 + Cl | chlorination of a saturated carbon | -27.7 |
| CCc1cc(O)ccn1 + ClCl ⇌ CC(Cl)c1cc(O)ccn1 + Cl | chlorination of a saturated carbon | -30.3 |
| CCc1cc(O)ccn1 + ClCl ⇌ CCc1nccc(O)c1Cl + Cl | chlorination of the aromatic ring | -30.2 |
| CS(=O)(=O)NCC#N + C ⇌ CC#N + CNS(C)(=O)=O | exchange of groups with methane | -1.4 |
| CS(=O)(=O)NCC#N + C ⇌ C#N + CCNS(C)(=O)=O | exchange of groups with methane | 4.6 |
| FC(F)Cc1ccccc1Br + C ⇌ CCc1ccccc1Br + FCF | exchange of groups with methane | 8.9 |
| FC(F)Cc1ccccc1Br + ClCl ⇌ FC(F)Cc1cc(Cl)ccc1Br + Cl | chlorination of the aromatic ring | -28.5 |
| CS(=O)(=O)c1cc2ccc(S)cc2o1 + ClCl ⇌ CS(=O)(=O)c1cc2cc(Cl)c(S)cc2o1 + Cl | chlorination of the aromatic ring | -28.0 |
| CS(=O)(=O)c1cc2ccc(S)cc2o1 + O[N+](=O)[O-] ⇌ CS(=O)(=O)c1cc2c([N+](=O)[O-])cc(S)cc2o1 + O | nitration of the aromatic ring with nitric acid | -27.9 |
| CC(=O)NCNS(=O)(=O)c1cccc(F)c1 + O ⇌ CC(=O)O + NCNS(=O)(=O)c1cccc(F)c1 | hydrolysis of the C(=O)-N bond | 7.8 |
| CC(=O)NCNS(=O)(=O)c1cccc(F)c1 + C ⇌ CC + O=CNCNS(=O)(=O)c1cccc(F)c1 | exchange of groups with methane | 10.6 |
| CN(C)c1cc2cccc(Cl)c2[nH]1 + O[N+](=O)[O-] ⇌ CN(C)c1cc2c([N+](=O)[O-])ccc(Cl)c2[nH]1 + O | nitration of the aromatic ring with nitric acid | -32.1 |
| CN(C)c1cc2cccc(Cl)c2[nH]1 + ClCl ⇌ CN(C)c1cc2cc(Cl)cc(Cl)c2[nH]1 + Cl | chlorination of the aromatic ring | -29.0 |